**Bond lengths and angles, calculated (gas phase, atoms numbered as in the SMILES, hydrogens last)**

C=C/C=C/[C@H]1C[C@H]1C(=O)OC:

| bond | length (Å) |
| --- | --- |
| C1=C2 | 1.339 |
| C2-C3 | 1.451 |
| C3=C4 | 1.341 |
| C4-C5 | 1.470 |
| C5-C6 | 1.497 |
| C6-C7 | 1.501 |
| C7-C8 | 1.478 |
| C8=O9 | 1.208 |
| C8-O10 | 1.343 |
| O10-C11 | 1.432 |
| C7-C5 | 1.533 |
| C1-H12 | 1.080 |
| C1-H13 | 1.082 |
| C2-H14 | 1.084 |
| C3-H15 | 1.086 |
| C4-H16 | 1.083 |
| C5-H17 | 1.082 |
| C6-H18 | 1.079 |
| C6-H19 | 1.080 |
| C7-H20 | 1.078 |
| C11-H21 | 1.084 |
| C11-H22 | 1.087 |
| C11-H23 | 1.087 |

| angle | value (degrees) |
| --- | --- |
| C1-C2-C3 | 123.8 |
| C2-C3-C4 | 123.3 |
| C3-C4-C5 | 123.0 |
| C4-C5-C6 | 120.9 |
| C4-C5-C7 | 121.5 |
| C6-C5-C7 | 59.4 |
| C5-C6-C7 | 61.5 |
| C6-C7-C8 | 118.0 |
| C6-C7-C5 | 59.1 |
| C8-C7-C5 | 118.8 |
| C7-C8-O9 | 125.7 |
| C7-C8-O10 | 111.0 |
| O9-C8-O10 | 123.3 |
| C8-O10-C11 | 114.3 |

C=C/C=C\[C@H]1C[C@H]1C(=O)OC:

| bond | length (Å) |
| --- | --- |
| C1=C2 | 1.339 |
| C2-C3 | 1.453 |
| C3=C4 | 1.344 |
| C4-C5 | 1.472 |
| C5-C6 | 1.498 |
| C6-C7 | 1.500 |
| C7-C8 | 1.479 |
| C8=O9 | 1.207 |
| C8-O10 | 1.343 |
| O10-C11 | 1.432 |
| C7-C5 | 1.533 |
| C1-H12 | 1.082 |
| C1-H13 | 1.080 |
| C2-H14 | 1.083 |
| C3-H15 | 1.084 |
| C4-H16 | 1.082 |
| C5-H17 | 1.079 |
| C6-H18 | 1.080 |
| C6-H19 | 1.079 |
| C7-H20 | 1.078 |
| C11-H21 | 1.084 |
| C11-H22 | 1.086 |
| C11-H23 | 1.087 |

| angle | value (degrees) |
| --- | --- |
| C1-C2-C3 | 123.0 |
| C2-C3-C4 | 126.6 |
| C3-C4-C5 | 125.4 |
| C4-C5-C6 | 120.2 |
| C4-C5-C7 | 121.2 |
| C6-C5-C7 | 59.3 |
| C5-C6-C7 | 61.5 |
| C6-C7-C8 | 118.1 |
| C6-C7-C5 | 59.2 |
| C8-C7-C5 | 119.1 |
| C7-C8-O9 | 125.8 |
| C7-C8-O10 | 110.9 |
| O9-C8-O10 | 123.3 |
| C8-O10-C11 | 114.3 |

CSC[C@H](C)C[C@](C)(CC(F)(F)F)n1ccnc1:

| bond | length (Å) |
| --- | --- |
| C1-S2 | 1.801 |
| S2-C3 | 1.815 |
| C3-C4 | 1.532 |
| C4-C5 | 1.528 |
| C4-C6 | 1.535 |
| C6-C7 | 1.539 |
| C7-C8 | 1.523 |
| C7-C9 | 1.546 |
| C9-C10 | 1.510 |
| C10-F11 | 1.339 |
| C10-F12 | 1.339 |
| C10-F13 | 1.338 |
| C7-N14 | 1.474 |
| N14:C15 | 1.378 |
| C15:C16 | 1.367 |
| C16:N17 | 1.374 |
| N17:C18 | 1.314 |
| C18:N14 | 1.362 |
| C1-H19 | 1.088 |
| C1-H20 | 1.088 |
| C1-H21 | 1.087 |
| C3-H22 | 1.092 |
| C3-H23 | 1.089 |
| C4-H24 | 1.093 |
| C5-H25 | 1.090 |
| C5-H26 | 1.091 |
| C5-H27 | 1.090 |
| C6-H28 | 1.090 |
| C6-H29 | 1.093 |
| C8-H30 | 1.087 |
| C8-H31 | 1.088 |
| C8-H32 | 1.087 |
| C9-H33 | 1.090 |
| C9-H34 | 1.090 |
| C15-H35 | 1.073 |
| C16-H36 | 1.075 |
| C18-H37 | 1.076 |

| angle | value (degrees) |
| --- | --- |
| C1-S2-C3 | 98.2 |
| S2-C3-C4 | 112.2 |
| C3-C4-C5 | 110.4 |
| C3-C4-C6 | 114.9 |
| C5-C4-C6 | 108.9 |
| C4-C6-C7 | 117.9 |
| C6-C7-C8 | 111.1 |
| C6-C7-C9 | 110.2 |
| C6-C7-N14 | 109.7 |
| C8-C7-C9 | 111.3 |
| C8-C7-N14 | 109.3 |
| C9-C7-N14 | 105.0 |
| C7-C9-C10 | 118.5 |
| C9-C10-F11 | 112.5 |

C=CO[C@H](/C=C/C=O)OC:

| bond | length (Å) |
| --- | --- |
| C1=C2 | 1.328 |
| C2-O3 | 1.370 |
| O3-C4 | 1.420 |
| C4-C5 | 1.498 |
| C5=C6 | 1.335 |
| C6-C7 | 1.470 |
| C7=O8 | 1.210 |
| C4-O9 | 1.385 |
| O9-C10 | 1.421 |
| C1-H11 | 1.079 |
| C1-H12 | 1.077 |
| C2-H13 | 1.082 |
| C4-H14 | 1.095 |
| C5-H15 | 1.085 |
| C6-H16 | 1.081 |
| C7-H17 | 1.105 |
| C10-H18 | 1.085 |
| C10-H19 | 1.089 |
| C10-H20 | 1.092 |

| angle | value (degrees) |
| --- | --- |
| C1-C2-O3 | 121.1 |
| C2-O3-C4 | 114.8 |
| O3-C4-C5 | 110.9 |
| O3-C4-O9 | 112.6 |
| C5-C4-O9 | 109.3 |
| C4-C5-C6 | 124.9 |
| C5-C6-C7 | 119.8 |
| C6-C7-O8 | 123.9 |
| C4-O9-C10 | 112.7 |

C=CO[C@H](/C=C\C=O)OC:

| bond | length (Å) |
| --- | --- |
| C1=C2 | 1.331 |
| C2-O3 | 1.366 |
| O3-C4 | 1.410 |
| C4-C5 | 1.509 |
| C5=C6 | 1.338 |
| C6-C7 | 1.473 |
| C7=O8 | 1.212 |
| C4-O9 | 1.397 |
| O9-C10 | 1.422 |
| C1-H11 | 1.078 |
| C1-H12 | 1.078 |
| C2-H13 | 1.080 |
| C4-H14 | 1.092 |
| C5-H15 | 1.082 |
| C6-H16 | 1.082 |
| C7-H17 | 1.100 |
| C10-H18 | 1.091 |
| C10-H19 | 1.089 |
| C10-H20 | 1.085 |

| angle | value (degrees) |
| --- | --- |
| C1-C2-O3 | 127.8 |
| C2-O3-C4 | 116.9 |
| O3-C4-C5 | 105.1 |
| O3-C4-O9 | 113.0 |
| C5-C4-O9 | 113.6 |
| C4-C5-C6 | 124.5 |
| C5-C6-C7 | 123.9 |
| C6-C7-O8 | 122.3 |
| C4-O9-C10 | 114.3 |